Bird cut from gold, Au36, calculated

Root-mean-square spreads of the atoms along three axes (Å): as cut 4.2 × 3.3 × 1.5, relaxed 2.8 × 2.5 × 1.8

Energy released: 18.1 eV, error not measured

Fish cut from calcium oxide, Ca16O16, heated, 1.5 ps at each temperature

temperature (K),bonds left from before heating,pieces,outcome
300,98%,1,bends but holds
700,96%,1,bends but holds
1100,96%,1,bends but holds
1600,91%,1,bends but holds
2200,71%,1,rearranges

Relaxed (Å):
O -8.10 3.14 -1.14
Ca -8.69 1.26 -1.23
O -7.38 0.38 0.18
Ca -7.23 0.58 2.37
O -6.62 2.59 2.49
Ca -6.57 3.18 0.35
Ca -5.14 0.07 0.07
O -5.14 -0.06 2.33
O -4.52 2.23 0.28
Ca -4.47 2.10 2.57
O -2.94 -0.55 0.03
Ca -3.03 -0.78 2.34
O -1.52 -1.87 3.52
Ca -2.38 1.66 0.18
O -2.29 1.41 2.41
O 0.50 -2.42 0.35
Ca 0.27 -2.43 2.48
O 0.89 -1.41 -2.21
Ca -0.86 -1.01 -0.70
O 1.06 -0.55 3.40
Ca -0.41 -0.86 5.02
O -0.23 1.01 0.01
Ca -0.05 1.23 2.30
Ca 2.31 -1.99 -0.62
O 3.29 -0.33 0.31
Ca 3.04 0.27 2.58
Ca 1.94 1.55 -0.25
O 1.94 2.13 1.95
Ca 5.08 0.98 0.21
O 4.88 1.48 2.26
O 3.89 2.65 -0.30
Ca 3.77 3.26 1.76

Giraffe cut from magnesium oxide, Mg29O29, heated, 1.5 ps at each temperature

temperature (K)	bonds left from before heating	pieces	outcome
300	99%	1	holds its shape
700	96%	1	bends but holds
1100	92%	1	bends but holds
1600	89%	1	bends but holds
2200	79%	1	rearranges

Stick-man cut from magnesium oxide, Mg28O28, heated, 1.5 ps at each temperature

| temperature (K) | bonds left from before heating | pieces | outcome |
| --- | --- | --- | --- |
| 300 | 100% | 1 | bends but holds |
| 700 | 98% | 1 | bends but holds |
| 1100 | 88% | 1 | bends but holds |
| 1600 | 80% | 1 | rearranges |
| 2200 | 71% | 1 | rearranges |

Relaxed (Å):
Mg (-1.94, -1.21, -9.54); Mg (-3.69, 1.75, 0.74); O (-3.92, 2.14, 2.47); Mg (-1.92, -3.00, -7.50); O (-2.12, -2.90, -5.69); Mg (-1.81, -2.77, -3.85); O (-1.44, -1.29, 4.32); Mg (0.03, -1.30, 7.79); O (-1.19, -1.15, -7.77); Mg (-1.61, -0.96, -5.72); O (-2.12, -0.79, -3.82); Mg (-2.22, 0.21, -2.18); O (-2.67, 1.12, -0.62); Mg (-2.43, 1.62, 3.39); O (-1.42, 1.84, 5.02); Mg (-1.96, -1.55, 6.14); O (-1.60, -0.30, 7.55); O (-0.26, -2.81, -2.79); Mg (-0.26, -2.04, -0.96); O (-1.15, -1.58, 0.60); Mg (-0.91, -1.25, 2.41); O (1.02, -0.96, 3.23); Mg (0.33, -2.00, 4.90); O (-0.51, -2.83, 6.54); Mg (0.66, -0.78, -7.23); O (0.28, -0.64, -5.38); Mg (-0.00, -0.72, -3.48); O (-0.40, -0.13, -1.69); Mg (-0.87, 0.46, 0.24); O (-0.99, 0.76, 2.34); Mg (-0.22, 0.41, 4.27); O (0.74, -0.23, 6.08); Mg (-0.71, 1.26, 6.82); O (1.74, -2.10, 8.14); Mg (0.12, 3.02, 4.95); O (0.80, 2.52, 6.64); O (2.65, -2.99, -4.54); Mg (1.72, -2.75, -2.85); O (1.79, -2.02, -1.01); Mg (1.27, -3.47, 6.90); O (2.47, -0.97, -7.15); Mg (2.40, -1.00, -5.07); O (1.93, -0.77, -3.04); Mg (1.59, 0.01, -1.23); O (1.12, 0.93, 0.34); Mg (1.11, 0.94, 2.19); O (1.24, 1.86, 3.90); Mg (2.01, 1.33, 5.65); O (2.14, -2.68, 5.34); O (5.61, -0.50, -8.67); Mg (2.77, -1.37, 3.99); Mg (4.29, -0.54, -7.34); O (4.03, 0.03, -5.50); O (3.47, -0.00, 5.45); Mg (2.54, -1.19, 6.67); Mg (5.14, 0.09, 4.51)